## Calculated conformers (gas phase, atoms numbered as in the SMILES, hydrogens last, machine-learned potential, ±0.1 kcal/mol)

### N#CCC(=O)/C=C(/O)S

conformer: shape, ΔE (kcal/mol)
1: C2-C3-C4-O5 -180°; C3-C4-C6-C7 -180°; C6-C7-O8-H13 0°; C6-C7-S9-H14 0°, 0.00
2: C2-C3-C4-O5 -180°; C3-C4-C6-C7 180°; C6-C7-O8-H13 179°; C6-C7-S9-H14 0°, 0.18
3: C2-C3-C4-O5 -9°; C3-C4-C6-C7 178°; C6-C7-O8-H13 -179°; C6-C7-S9-H14 0°, 1.37

### N#CCC(=O)/C=C(/O)c1ccc(F)cc1

1: C2-C3-C4-O5 -137°; C3-C4-C6-C7 178°; C6-C7-O8-H19 -170°; C6-C7-C9-C10 -132°, 0.00
2: C2-C3-C4-O5 -142°; C3-C4-C6-C7 -175°; C6-C7-O8-H19 172°; C6-C7-C9-C10 -54°, 0.19
3: C2-C3-C4-O5 -132°; C3-C4-C6-C7 27°; C6-C7-O8-H19 9°; C6-C7-C9-C10 -130°, 0.31

### N#CCC(=O)/C=C(\O)c1ccc(F)cc1

1: C2-C3-C4-O5 177°; C3-C4-C6-C7 -180°; C6-C7-O8-H19 0°; C6-C7-C9-C10 -171°; hydrogen bond O8-H···O5 1.62 Å, 0.00
2: C2-C3-C4-O5 -6°; C3-C4-C6-C7 179°; C6-C7-O8-H19 0°; C6-C7-C9-C10 -165°; hydrogen bond O8-H···O5 1.64 Å, 2.06

### N#CCC(=O)/C=C(\O)c1ccc([N+](=O)[O-])cc1

1: C2-C3-C4-O5 -169°; C3-C4-C6-C7 179°; C6-C7-O8-H21 0°; C6-C7-C9-C10 165°; C11-C12-N13-O14 -178°; hydrogen bond O8-H···O5 1.63 Å, 0.00
2: C2-C3-C4-O5 178°; C3-C4-C6-C7 -179°; C6-C7-O8-H21 0°; C6-C7-C9-C10 -4°; C11-C12-N13-O14 2°; hydrogen bond O8-H···O5 1.63 Å, 0.01
3: C2-C3-C4-O5 0°; C3-C4-C6-C7 -180°; C6-C7-O8-H21 0°; C6-C7-C9-C10 161°; C11-C12-N13-O14 -180°; hydrogen bond O8-H···O5 1.66 Å, 1.97

### N#CCC(=O)/C=C(\O)c1ccncc1

1: C2-C3-C4-O5 176°; C3-C4-C6-C7 -180°; C6-C7-O8-H18 0°; C6-C7-C9-C10 10°; hydrogen bond O8-H···O5 1.64 Å, 0.00
2: C2-C3-C4-O5 2°; C3-C4-C6-C7 -180°; C6-C7-O8-H18 0°; C6-C7-C9-C10 8°; hydrogen bond O8-H···O5 1.65 Å, 1.90
3: C2-C3-C4-O5 54°; C3-C4-C6-C7 -179°; C6-C7-O8-H18 0°; C6-C7-C9-C10 -163°; hydrogen bond O8-H···O5 1.64 Å, 2.48

### N#CC/C(O)=C\C(=O)CCc1ccccc1

1: C2-C3-C4-O5 -80°; C3-C4-O5-H19 172°; C4-C6-C7-O8 12°; C6-C7-C9-C10 94°; C7-C9-C10-C11 -59°, 0.00
2: C2-C3-C4-O5 25°; C3-C4-O5-H19 -12°; C4-C6-C7-O8 -22°; C6-C7-C9-C10 -106°; C7-C9-C10-C11 54°, 0.59
3: C2-C3-C4-O5 -20°; C3-C4-O5-H19 10°; C4-C6-C7-O8 20°; C6-C7-C9-C10 109°; C7-C9-C10-C11 -53°, 0.60
4: C2-C3-C4-O5 61°; C3-C4-O5-H19 180°; C4-C6-C7-O8 -7°; C6-C7-C9-C10 95°; C7-C9-C10-C11 -62°, 1.26
5: C2-C3-C4-O5 -64°; C3-C4-O5-H19 178°; C4-C6-C7-O8 2°; C6-C7-C9-C10 179°; C7-C9-C10-C11 178°, 1.53